# Electron affinities of radicals (calculated, isolated molecules, 298.15 K, ±0.5 kcal/mol)

| radical | anion | electron affinity (kcal/mol) |
| --- | --- | --- |
| C=CCNC(=O)[C](N)NC(C)=O | C=CCNC(=O)[C-](N)NC(C)=O | 29.2 |
| [NH]C(CCCl)Cc1ccccc1 | [NH-]C(CCCl)Cc1ccccc1 | 32.5 |
| CC(=O)OC(C)C[CH]C#N | CC(=O)OC(C)C[CH-]C#N | 38.6 |
| C=CCNC(=O)C([NH])NC(C)=O | C=CCNC(=O)C([NH-])NC(C)=O | 44.6 |
| [CH2]C(=O)OC(C)CCC#N | [CH2-]C(=O)OC(C)CCC#N | 46.8 |
| C=CC(C[O])COC | C=CC(C[O-])COC | 47.6 |
| [CH2]C(=O)NC(N)C(=O)NCC=C | C=CCNC(=O)C(N)NC([CH2-])=O | 48.0 |
| [CH2]C(=O)OCC(=O)Br | [CH2-]C(=O)OCC(=O)Br | 53.5 |
| CC(=O)O[CH]C(=O)Br | CC(=O)O[CH-]C(=O)Br | 63.8 |
| C=CC[N]C(=O)C(N)NC(C)=O | C=CC[N-]C(=O)C(N)NC(C)=O | 74.8 |
| C=CCNC(=O)C(N)[N]C(C)=O | C=CCNC(=O)C(N)[N-]C(C)=O | 77.2 |
| [O]P(=O)(O)OCC(O)Br | O=P([O-])(O)OCC(O)Br | 117.5 |